**Calculated tautomers (isolated molecules, 298.15 K, ±1.2 to 3 kJ/mol)**

tautomer A	tautomer B	ΔH (A to B) (kJ/mol)	ΔG (A to B) (kJ/mol)
Nc1ccc(C(NCl)=C(O)O)cc1	Nc1ccc(C(NCl)C(=O)O)cc1	-73.7	-75.2
C=C(O)OCN=CCC1CC1	CC(=O)OCN=CCC1CC1	-107.8	-111.7
C=CC(OC(O)=CBr)c1ccc(Cl)cc1	C=CC(OC(=O)CBr)c1ccc(Cl)cc1	-96.2	-96.9
COCC(CCCO)=C(O)O	COCC(CCCO)C(=O)O	-83.2	-81.7
N=C(O)CNCCN	NCCNCC(N)=O	-51.8	-54.0
NCCNC=C(N)O	NCCNCC(N)=O	-91.6	-92.2
CC(O)=CNS(=O)(=O)CN(C)C	CC(=O)CNS(=O)(=O)CN(C)C	-29.3	-31.5
C=C(O)CNS(=O)(=O)CN(C)C	CC(=O)CNS(=O)(=O)CN(C)C	-53.5	-53.3
NC=CC1CC1	N=CCC1CC1	-2.5	-2.1
N#CC1C=C(O)N(S)CC1	N#CC1CCN(S)C(=O)C1	-69.7	-72.9